## Bond strengths (computed, isolated molecules, 298.15 K, machine-learned potential, ±0.5 kcal/mol)

### CC(=O)NC(C)F

| bond | radicals formed | bond dissociation enthalpy (kcal/mol) |
| --- | --- | --- |
| C-C | methyl radical ([CH3]) + CC(F)N[C]=O | 88.9 |
| C-N | acetyl radical (C[C]=O) + CC([NH])F | 95.6 |
| C-N | CC([NH])=O + C[CH]F | 100.3 |
| C-C | CC(=O)N[CH]F + methyl radical ([CH3]) | 92.2 |
| C-F | C[CH]NC(C)=O + fluorine atom ([F]) | 112.0 |
| C-H | [CH2]C(=O)NC(C)F + hydrogen atom ([H]) | 99.4 |
| N-H | CC(=O)[N]C(C)F + hydrogen atom ([H]) | 109.2 |
| C-H | C[C](F)NC(C)=O + hydrogen atom ([H]) | 98.7 |
| C-H | [CH2]C(F)NC(C)=O + hydrogen atom ([H]) | 103.5 |

### C1CCNNCC1

| bond | radicals formed | bond dissociation enthalpy (kcal/mol) |
| --- | --- | --- |
| C-H | [CH]1CCNNCC1 + hydrogen atom ([H]) | 96.7 |
| C-H | [CH]1CCCNNC1 + hydrogen atom ([H]) | 98.1 |
| C-H | [CH]1CCCCNN1 + hydrogen atom ([H]) | 89.9 |
| N-H | C1CC[N]NCC1 + hydrogen atom ([H]) | 77.7 |

### NC(=O)CC=NCBr

| bond | radicals formed | bond dissociation enthalpy (kcal/mol) |
| --- | --- | --- |
| C-N | amino radical ([NH2]) + O=[C]CC=NCBr | 100.8 |
| C-C | N[C]=O + [CH2]C=NCBr | 76.4 |
| C-C | [CH2]C(N)=O + [CH]=NCBr | 89.4 |
| C-N | [N]=CCC(N)=O + [CH2]Br | 75.5 |
| C-Br | [CH2]N=CCC(N)=O + bromine atom ([Br]) | 57.6 |
| N-H | [NH]C(=O)CC=NCBr + hydrogen atom ([H]) | 114.2 |
| C-H | NC(=O)[CH]C=NCBr + hydrogen atom ([H]) | 85.8 |
| C-H | NC(=O)C[C]=NCBr + hydrogen atom ([H]) | 97.8 |
| C-H | NC(=O)CC=N[CH]Br + hydrogen atom ([H]) | 86.8 |

### O=Cc1cnc(O)cn1

| bond | radicals formed | bond dissociation enthalpy (kcal/mol) |
| --- | --- | --- |
| C-C | formyl radical ([CH]=O) + Oc1cn[c]cn1 | 95.8 |
| C-O | O=Cc1cn[c]cn1 + hydroxyl radical ([OH]) | 115.7 |
| C-H | O=[C]c1cnc(O)cn1 + hydrogen atom ([H]) | 93.0 |
| C-H | O=Cc1[c]nc(O)cn1 + hydrogen atom ([H]) | 110.3 |
| O-H | [O]c1cnc(C=O)cn1 + hydrogen atom ([H]) | 97.2 |
| C-H | O=Cc1cnc(O)[c]n1 + hydrogen atom ([H]) | 108.7 |

### CCC1CCCC1C#N

| bond | radicals formed | bond dissociation enthalpy (kcal/mol) |
| --- | --- | --- |
| C-C | methyl radical ([CH3]) + [CH2]C1CCCC1C#N | 89.9 |
| C-C | ethyl radical ([CH2]C) + N#CC1[CH]CCC1 | 87.1 |
| C-C | CCC1[CH]CCC1 + [C]#N | 118.7 |
| C-H | [CH2]CC1CCCC1C#N + hydrogen atom ([H]) | 101.4 |
| C-H | C[CH]C1CCCC1C#N + hydrogen atom ([H]) | 99.1 |
| C-H | CC[C]1CCCC1C#N + hydrogen atom ([H]) | 96.0 |
| C-H | CCC1[CH]CCC1C#N + hydrogen atom ([H]) | 97.0 |
| C-H | CCC1C[CH]CC1C#N + hydrogen atom ([H]) | 96.4 |
| C-H | CCC1CC[CH]C1C#N + hydrogen atom ([H]) | 97.8 |
| C-H | CCC1CCC[C]1C#N + hydrogen atom ([H]) | 88.1 |

### CC=CC(O)C(C)(C)C

| bond | radicals formed | bond dissociation enthalpy (kcal/mol) |
| --- | --- | --- |
| C-C | methyl radical ([CH3]) + [CH]=CC(O)C(C)(C)C | 101.9 |
| C-C | [CH]=CC + CC(C)(C)[CH]O | 98.1 |
| C-O | CC=C[CH]C(C)(C)C + hydroxyl radical ([OH]) | 81.7 |
| C-C | CC=C[CH]O + tert-butyl radical (C[C](C)C) | 69.1 |
| C-C | CC=CC(O)[C](C)C + methyl radical ([CH3]) | 87.6 |
| C-H | [CH2]C=CC(O)C(C)(C)C + hydrogen atom ([H]) | 87.9 |
| C-H | C[C]=CC(O)C(C)(C)C + hydrogen atom ([H]) | 108.2 |
| C-H | CC=[C]C(O)C(C)(C)C + hydrogen atom ([H]) | 109.2 |
| C-H | CC=C[C](O)C(C)(C)C + hydrogen atom ([H]) | 80.6 |
| O-H | CC=CC([O])C(C)(C)C + hydrogen atom ([H]) | 106.4 |
| C-H | [CH2]C(C)(C)C(O)C=CC + hydrogen atom ([H]) | 102.5 |